## Bonds broken and formed (computed, isolated molecules, 298.15 K, bond dissociation enthalpies in kcal/mol, ±0.5 kcal/mol)

FC(F)n1ncnn1 + C -> Cn1ncnn1 + FCF: ΔH 2.6 kcal/mol
  broken: N-C in FC(F)n1ncnn1 101.2, C-H in C 104.7
  formed: N-C in Cn1ncnn1 101.7, C-H in FCF 101.6

Fc1ncncn1 + C -> CF + c1ncncn1: ΔH 15.5 kcal/mol
  broken: F-C in Fc1ncncn1 129.3, C-H in C 104.7
  formed: F-C in CF 110.3, C-H in c1ncncn1 108.2